**Calculated bonds broken and formed (isolated molecules, 298.15 K, bond dissociation enthalpies in kJ/mol, ±2 kJ/mol)**

C=C(C=CB(O)O)OC + [H][H] → C=COC + C=CB(O)O; broken C-C in C=C(C=CB(O)O)OC 477.8, H-H in [H][H] 435.4; formed C-H in C=COC 459.9, C-H in C=CB(O)O 451.8; ΔH 913.2 - 911.7 = 1.5 kJ/mol